Computed positions (Å), relaxed molecules. Atoms in the order of the SMILES, hydrogens last

C1: at (-1.553, -0.465, -4.829)
O2: at (-1.764, -0.316, -3.420)
C3: at (-0.680, 0.044, -2.743)
O4: at (0.400, 0.265, -3.230)
N5: at (-1.008, 0.166, -1.369)
C6: at (-0.058, -0.147, -0.575)
C7: at (-0.242, -0.023, 0.863)
C8: at (0.733, -0.341, 1.718)
S9: at (0.460, -0.265, 3.454)
C10: at (1.546, 1.023, 3.977)
O11: at (-0.886, 0.166, 3.677)
O12: at (0.937, -1.497, 4.007)
H13: at (-2.513, -0.764, -5.233)
H14: at (-0.801, -1.227, -5.019)
H15: at (-1.228, 0.477, -5.261)
H16: at (0.906, -0.501, -0.946)
H17: at (-1.200, 0.325, 1.227)
H18: at (1.703, -0.714, 1.412)
H19: at (2.565, 0.766, 3.701)
H20: at (1.449, 1.068, 5.060)
H21: at (1.232, 1.960, 3.526)

SMILES: COC(=O)/N=C/C=C/S(C)(=O)=O

---

N1: at (3.135, -0.396, 5.103)
C2: at (2.586, -0.454, 4.085)
C3: at (1.905, -0.525, 2.825)
C4: at (2.607, -0.301, 1.640)
C5: at (1.945, -0.368, 0.421)
C6: at (0.585, -0.658, 0.375)
C7: at (-0.158, -0.695, -0.935)
O8: at (0.776, -0.810, -1.987)
C9: at (-1.003, 0.567, -1.096)
C10: at (-1.797, 0.559, -2.373)
O11: at (-1.711, -0.316, -3.209)
C12: at (-2.742, 1.713, -2.636)
F13: at (-2.800, 2.577, -1.563)
C14: at (-0.108, -0.888, 1.563)
C15: at (0.541, -0.821, 2.786)
H16: at (3.663, -0.080, 1.680)
H17: at (2.482, -0.207, -0.502)
H18: at (-0.826, -1.563, -0.932)
H19: at (0.257, -0.936, -2.788)
H20: at (-1.691, 0.700, -0.258)
H21: at (-0.359, 1.451, -1.097)
H22: at (-3.738, 1.319, -2.832)
H23: at (-2.392, 2.261, -3.511)
H24: at (-1.162, -1.130, 1.536)
H25: at (0.005, -1.002, 3.706)

SMILES: N#Cc1ccc([C@H](O)CC(=O)CF)cc1